Conformers (computed, gas phase, atoms numbered as in the SMILES, hydrogens last, ±0.1 kcal/mol)

**FC(F)(F)[C@@H]1C[C@H](Br)CO1**

conformer	shape	ΔE (kcal/mol)
1	F1-C2-C5-C6 61°	0.00
2	F1-C2-C5-C6 177°	1.66

**F[C@@H]1CC[C@@H]2SCNC[C@@H]2N1**

conformer	shape	ΔE (kcal/mol)
1	differs in other angles	0.00
2	differs in other angles	0.98
3	differs in other angles	1.21
4	differs in other angles	6.01
5	differs in other angles	7.48

**F[C@@H]1CC[C@@H]2SCNC[C@H]2N1**

conformer	shape	ΔE (kcal/mol)
1	F1 on C2 axial; S6 on C5 equatorial; C9 on C10 equatorial; C4 on C5 equatorial; N11 on C10 equatorial	0.00
2	F1 on C2 axial; S6 on C5 equatorial; C9 on C10 equatorial; C4 on C5 equatorial; N11 on C10 equatorial	1.62
3	differs in other angles	2.84